**Geometry and vibrations of Nc1ccc(C=C=CCC(F)F)cc1, C11H11F2N, computed (gas phase, Å, at the energy minimum)**

25
Nc1ccc(C=C=CCC(F)F)cc1 C11H11F2N
H 0.79 -2.80 1.73
C 1.13 -2.17 0.91
C -1.16 0.68 1.51
H -1.47 2.69 1.86
C 2.03 -0.59 -1.18
H 0.61 0.85 -0.49
H -3.41 0.93 0.21
C -0.50 -0.46 1.63
H 4.08 -1.64 -2.36
F -4.01 2.88 -1.37
C -1.83 1.79 1.38
C -2.86 2.78 -0.66
H -2.08 2.40 -1.33
C 2.13 -2.64 0.07
H 4.14 -3.06 -1.50
N 3.54 -2.35 -1.88
H -0.76 -1.12 2.45
C -3.08 1.91 0.55
H -3.89 2.36 1.13
H 2.37 0.03 -2.00
H 2.55 -3.63 0.23
C 0.56 -0.91 0.72
C 1.03 -0.13 -0.33
C 2.59 -1.86 -0.99
F -2.51 4.04 -0.28

Frequencies (harmonic, cm-1): 20, 32, 45, 80, 106, 145, 204, 262, 281, 287, 350, 386, 401, 416, 429, 487, 522, 552, 579, 595, 623, 651, 721, 774, 791, 828, 844, 858, 887, 903, 954, 973, 983, 1032, 1088, 1094, 1106, 1136, 1145, 1157, 1196, 1224, 1242, 1290, 1309, 1313, 1347, 1357, 1400, 1429, 1447, 1477, 1487, 1560, 1631, 1656, 1674, 2012, 3060, 3096, 3126, 3142, 3150, 3169, 3170, 3184, 3186, 3570, 3673
Zero-point energy: 5.350 eV
Entropy at 298.15 K (vibrations below 60 cm^-1 counted as 60): 483.7 J/(mol K)
Rotational constants (GHz): 1.455, 0.245, 0.222